# Enthalpies of homolysis (computed, gas phase, 298.15 K, some bonds left out, machine-learned potential, ±0.6 kcal/mol)

## C#CN1CCCCCC1

bond	radicals formed	enthalpy of homolysis (kcal/mol)
C-H	C#CN1[CH]CCCCC1 + [H]	90.5
C-H	C#CN1CC[CH]CCC1 + [H]	95.9
C-H	C#CN1C[CH]CCCC1 + [H]	96.5
C-H	[C]#CN1CCCCCC1 + [H]	110.5
C-N	[C]#C + C1CCC[N]CC1	114.1

## C#CN1CCCSC1

bond	radicals formed	enthalpy of homolysis (kcal/mol)
C-H	C#CN1[CH]SCCC1 + [H]	89.4
C-H	C#CN1[CH]CCSC1 + [H]	93.6
C-H	C#CN1CC[CH]SC1 + [H]	94.0
C-H	C#CN1C[CH]CSC1 + [H]	99.6
C-N	[C]#C + C1C[N]CSC1	112.3
C-H	[C]#CN1CCCSC1 + [H]	113.3

## C#CN1COC2C(CC2S(=O)(=O)COCS(N)(=O)=O)C1

bond	radicals formed	enthalpy of homolysis (kcal/mol)
C-S	C#CN1COC2C(CC2[S](=O)=O)C1 + [CH2]OCS(N)(=O)=O	68.2
C-S	C#CN1COC2C(CC2S(=O)(=O)CO[CH2])C1 + N[S](=O)=O	72.5
C-S	C#CN1COC2[CH]CC2C1 + NS(=O)(=O)COC[S](=O)=O	74.1
N-S	C#CN1COC2C(CC2S(=O)(=O)COC[S](=O)=O)C1 + [NH2]	79.4
C-O	C#CN1COC2C(CC2S(=O)(=O)C[O])C1 + [CH2]S(N)(=O)=O	87.1
C-H	C#CN1[CH]OC2C(CC2S(=O)(=O)COCS(N)(=O)=O)C1 + [H]	93.8
C-H	C#CN1COC2C(CC2S(=O)(=O)[CH]OCS(N)(=O)=O)C1 + [H]	95.0
C-H	C#CN1[CH]C2CC(S(=O)(=O)COCS(N)(=O)=O)C2OC1 + [H]	95.1
C-H	C#CN1CO[C]2C(CC2S(=O)(=O)COCS(N)(=O)=O)C1 + [H]	97.4
C-H	C#CN1COC2C(CC2S(=O)(=O)CO[CH]S(N)(=O)=O)C1 + [H]	98.5
C-H	C#CN1COC2[C](CC2S(=O)(=O)COCS(N)(=O)=O)C1 + [H]	98.8
C-H	C#CN1COC2[C](S(=O)(=O)COCS(N)(=O)=O)CC2C1 + [H]	101.2
C-H	C#CN1COC2C([CH]C2S(=O)(=O)COCS(N)(=O)=O)C1 + [H]	102.0
N-H	C#CN1COC2C(CC2S(=O)(=O)COCS([NH])(=O)=O)C1 + [H]	108.2
C-N	[C]#C + NS(=O)(=O)COCS(=O)(=O)C1CC2C[N]COC21	111.0
C-H	[C]#CN1COC2C(CC2S(=O)(=O)COCS(N)(=O)=O)C1 + [H]	112.9

## C#CN1c2ocnc2CCC1C=NOC(=O)O

bond	radicals formed	enthalpy of homolysis (kcal/mol)
N-O	C#CN1c2ocnc2CCC1C=[N] + [O]C(=O)O	52.2
C-O	C#CN1c2ocnc2CCC1C=N[O] + O=[C]O	75.3
C-H	C#CN1[C](C=NOC(=O)O)CCc2ncoc21 + [H]	80.8
C-H	C#CN1c2ocnc2[CH]CC1C=NOC(=O)O + [H]	88.1
C-N	[C]#C + O=C(O)ON=CC1CCc2ncoc2[N]1	91.6
C-C	C#CN1[CH]CCc2ncoc21 + [CH]=NOC(=O)O	92.5
C-H	C#CN1c2ocnc2C[CH]C1C=NOC(=O)O + [H]	100.7
C-H	C#CN1c2ocnc2CCC1[C]=NOC(=O)O + [H]	107.0
O-H	C#CN1c2ocnc2CCC1C=NOC([O])=O + [H]	111.3
C-O	C#CN1c2ocnc2CCC1C=NO[C]=O + [OH]	111.4
C-H	[C]#CN1c2ocnc2CCC1C=NOC(=O)O + [H]	116.6
C-H	C#CN1c2o[c]nc2CCC1C=NOC(=O)O + [H]	120.0

## C#CNC#CC1CNCC(C(N)C(=O)OC)C1

bond	radicals formed	enthalpy of homolysis (kcal/mol)
C-C	C#CNC#CC1C[CH]CNC1 + COC(=O)[CH]N	71.5
N-H	C#C[N]C#CC1CNCC(C(N)C(=O)OC)C1 + [H]	76.7
C-H	C#CNC#CC1CNCC([C](N)C(=O)OC)C1 + [H]	78.0
C-N	C#CNC#CC1CNCC([CH]C(=O)OC)C1 + [NH2]	80.6
C-C	C#CNC#CC1CNCC([CH]N)C1 + CO[C]=O	87.5
C-H	C#CNC#C[C]1CNCC(C(N)C(=O)OC)C1 + [H]	88.0
C-H	C#CNC#CC1[CH]NCC(C(N)C(=O)OC)C1 + [H]	94.1
N-H	C#CNC#CC1C[N]CC(C(N)C(=O)OC)C1 + [H]	96.4
C-N	C#C[NH] + [C]#CC1CNCC(C(N)C(=O)OC)C1	97.2
C-N	[C]#C + COC(=O)C(N)C1CNCC(C#C[NH])C1	97.8
C-H	C#CNC#CC1CNC[C](C(N)C(=O)OC)C1 + [H]	97.9
C-H	C#CNC#CC1[CH]C(C(N)C(=O)OC)CNC1 + [H]	100.1
C-H	C#CNC#CC1CNCC(C(N)C(=O)O[CH2])C1 + [H]	100.1
C-O	C#CNC#CC1CNCC(C(N)[C]=O)C1 + C[O]	100.4
N-H	C#CNC#CC1CNCC(C([NH])C(=O)OC)C1 + [H]	100.8
C-C	[C]#CNC#C + COC(=O)C(N)C1C[CH]CNC1	113.0
C-H	[C]#CNC#CC1CNCC(C(N)C(=O)OC)C1 + [H]	117.5

## C#CNC(=Nc1nccs1)c1nsc(CO)n1

bond	radicals formed	enthalpy of homolysis (kcal/mol)
C-H	C#CNC(=Nc1nccs1)c1nsc([CH]O)n1 + [H]	79.0
C-O	C#CNC(=Nc1nccs1)c1nsc([CH2])n1 + [OH]	82.0
C-N	C#C[NH] + OCc1nc([C]=Nc2nccs2)ns1	85.5
N-H	C#C[N]C(=Nc1nccs1)c1nsc(CO)n1 + [H]	92.2
C-N	C#CNC(=[N])c1nsc(CO)n1 + [c]1nccs1	101.3
C-C	C#CNC(=Nc1nccs1)c1n[c]sn1 + [CH2]O	101.9
O-H	C#CNC(=Nc1nccs1)c1nsc(C[O])n1 + [H]	106.0
C-C	C#CN[C]=Nc1nccs1 + OCc1n[c]ns1	110.8
C-N	[C]#C + [NH]C(=Nc1nccs1)c1nsc(CO)n1	111.5
C-H	C#CNC(=Nc1n[c]cs1)c1nsc(CO)n1 + [H]	114.6
C-H	C#CNC(=Nc1nc[c]s1)c1nsc(CO)n1 + [H]	118.9
C-H	[C]#CNC(=Nc1nccs1)c1nsc(CO)n1 + [H]	122.2